**Reaction enthalpies from bond strengths, calculated (gas phase, 298.15 K, bond dissociation enthalpies in kJ/mol, ±2 kJ/mol)**

O=[N+]([O-])C=CC(F)(F)F + Cl → FC(F)(F)C=CCl + O=[NH+][O-]
Broken: C-N in O=[N+]([O-])C=CC(F)(F)F 286.6, Cl-H in Cl 431.1
Formed: C-Cl in FC(F)(F)C=CCl 397.6, N-H in O=[NH+][O-] 294.5
ΔH = 717.7 - 692.1 = 25.6 kJ/mol